Computed conformers (gas phase, atoms numbered as in the SMILES, hydrogens last, from a machine-learned potential, ±0.1 kcal/mol)

**CN(C)[C@H](NC(=O)O)C(=O)O**

conformer	shape	ΔE (kcal/mol)
1	C1-N2-C4-N5 56°; N2-C4-N5-C6 102°; C4-N5-C6-O7 -9°; N5-C6-O8-H20 180°; N2-C4-C9-O10 108°	0.00
2	C1-N2-C4-N5 -73°; N2-C4-N5-C6 103°; C4-N5-C6-O7 174°; N5-C6-O8-H20 180°; N2-C4-C9-O10 101°	2.10
3	C1-N2-C4-N5 -74°; N2-C4-N5-C6 -90°; C4-N5-C6-O7 19°; N5-C6-O8-H20 -179°; N2-C4-C9-O10 166°; hydrogen bond O11-H···N2 1.95 Å	2.59
4	C1-N2-C4-N5 59°; N2-C4-N5-C6 102°; C4-N5-C6-O7 -4°; N5-C6-O8-H20 180°; N2-C4-C9-O10 -76°	2.65
5	C1-N2-C4-N5 -157°; N2-C4-N5-C6 175°; C4-N5-C6-O7 8°; N5-C6-O8-H20 -179°; N2-C4-C9-O10 87°	2.94

**CN(C)[C@H]1C[C@H]2NCCC[C@@H]21**

conformer	shape	ΔE (kcal/mol)
1	C1-N2-C4-C5 68°; C5 on C6 equatorial; C4 on C11 equatorial	0.00
2	C1-N2-C4-C5 -51°; C5 on C6 equatorial; C4 on C11 equatorial	1.68
3	C1-N2-C4-C5 -61°; C5 on C6 equatorial; C4 on C11 equatorial	2.43
4	C1-N2-C4-C5 71°; C5 on C6 equatorial; C4 on C11 equatorial	2.44
5	C1-N2-C4-C5 -170°	5.20

**CN(C)[C@H]1C[C@@H]2NCCC[C@@H]12**

conformer	shape	ΔE (kcal/mol)
1	C1-N2-C4-C5 -172°; C5 on C6 equatorial; C4 on C11 equatorial	0.00
2	C1-N2-C4-C5 -50°; C5 on C6 equatorial; C4 on C11 equatorial	3.60
3	C1-N2-C4-C5 77°; C5 on C6 equatorial; C4 on C11 equatorial	3.83
4	C1-N2-C4-C5 64°	4.19
5	C1-N2-C4-C5 -177°	6.10

**CN(C)c1ccc(CN)cn1**

conformer	shape	ΔE (kcal/mol)
1	C1-N2-C4-C5 15°; C6-C7-C8-N9 -54°; C7-C8-N9-H22 178°	0.00
2	C1-N2-C4-C5 -164°; C6-C7-C8-N9 -86°; C7-C8-N9-H22 58°	0.36
3	C1-N2-C4-C5 164°; C6-C7-C8-N9 135°; C7-C8-N9-H22 -64°	0.84

**C[C@@H]1C=C[C@H](C(N)=O)C=C1**

conformer	shape	ΔE (kcal/mol)
1	C4-C5-C6-N7 -27°; C5-C6-N7-H18 -5°	0.00
2	C4-C5-C6-N7 146°; C5-C6-N7-H18 -180°	2.33

**CC(=O)ON1C[C@H](O)CC1=O**

conformer	shape	ΔE (kcal/mol)
1	C1-C2-O4-N5 173°; C2-O4-N5-C6 79°; C6-C7-O8-H18 -46°; hydrogen bond O8-H···O3 2.07 Å	0.00
2	C1-C2-O4-N5 -174°; C2-O4-N5-C6 -79°; C6-C7-O8-H18 -55°	0.88
3	C1-C2-O4-N5 -173°; C2-O4-N5-C6 -91°; C6-C7-O8-H18 77°	3.16
4	C1-C2-O4-N5 -175°; C2-O4-N5-C6 -111°; C6-C7-O8-H18 169°	3.18
5	C1-C2-O4-N5 174°; C2-O4-N5-C6 88°; C6-C7-O8-H18 55°	3.68